**Calculated bond dissociation enthalpy by substituent (isolated molecules, 298.15 K, ±0.02 eV)**

substituent	molecule	product	bond dissociation enthalpy (eV)
acetamido	CC(=O)CCCCCNC(C)=O	CC(=O)CC[CH]CCNC(C)=O + [H]	4.186
carbamoyl	CC(=O)CCCCCC(N)=O	CC(=O)CC[CH]CCC(N)=O + [H]	4.257
formyl	CC(=O)CCCCCC=O	CC(=O)CC[CH]CCC=O + [H]	4.263
tert-butyl	CC(=O)CCCCCC(C)(C)C	CC(=O)CC[CH]CCC(C)(C)C + [H]	4.284
cyclopropyl	CC(=O)CCCCCC1CC1	CC(=O)CC[CH]CCC1CC1 + [H]	4.285
mercapto	CC(=O)CCCCCS	CC(=O)CC[CH]CCS + [H]	4.288
methylsulfonyl	CC(=O)CCCCCS(C)(=O)=O	CC(=O)CC[CH]CCS(C)(=O)=O + [H]	4.288
fluoro	CC(=O)CCCCCF	CC(=O)CC[CH]CCF + [H]	4.290
methyl	CCCCCCC(C)=O	CCC[CH]CCC(C)=O + [H]	4.291
aminomethyl	CC(=O)CCCCCCN	CC(=O)CC[CH]CCCN + [H]	4.297
ethynyl	C#CCCCCCC(C)=O	C#CCC[CH]CCC(C)=O + [H]	4.320
cyano	CC(=O)CCCCCC#N	CC(=O)CC[CH]CCC#N + [H]	4.328

substituent	molecule	product	bond dissociation enthalpy (eV)
vinyl	C=CC(O)CC(C)=O	C=C[CH]CC(C)=O + [OH]	3.622
4-aminophenyl	CC(=O)CC(O)c1ccc(N)cc1	CC(=O)C[CH]c1ccc(N)cc1 + [OH]	3.671
4-cyanophenyl	CC(=O)CC(O)c1ccc(C#N)cc1	CC(=O)C[CH]c1ccc(C#N)cc1 + [OH]	3.692
4-(trifluoromethyl)phenyl	CC(=O)CC(O)c1ccc(C(F)(F)F)cc1	CC(=O)C[CH]c1ccc(C(F)(F)F)cc1 + [OH]	3.728
cyano	CC(=O)CC(O)C#N	CC(=O)C[CH]C#N + [OH]	3.743
formyl	CC(=O)CC(O)C=O	CC(=O)C[CH]C=O + [OH]	3.816
dimethylphosphino	CC(=O)CC(O)P(C)C	CC(=O)C[CH]P(C)C + [OH]	3.995
carbamoyl	CC(=O)CC(O)C(N)=O	CC(=O)C[CH]C(N)=O + [OH]	4.087
cyclopropyl	CC(=O)CC(O)C1CC1	CC(=O)C[CH]C1CC1 + [OH]	4.145
trifluoromethyl	CC(=O)CC(O)C(F)(F)F	CC(=O)C[CH]C(F)(F)F + [OH]	4.192
tert-butyl	CC(=O)CC(O)C(C)(C)C	CC(=O)C[CH]C(C)(C)C + [OH]	4.250
bromo	CC(=O)CC(O)Br	CC(=O)C[CH]Br + [OH]	4.303